Computed forces (±0.009 eV/Å), one bond to hydrogen stretched or pressed. Atoms in the order of the SMILES, hydrogens last

| molecule | bond | relaxed length (Å) | length (Å) | force on H, away from its neighbour (eV/Å) | energy above the relaxed shape (eV) |
| --- | --- | --- | --- | --- | --- |
| C[S@](=O)C[C@H](N)S(C)(=O)=O | C8–H19 | 1.089 | 1.414 | -4.663 | 1.023 |